Reaction thermochemistry, calculated (isolated molecules, 298.15 K, ±3 kJ/mol)

| reaction | reaction enthalpy (kJ/mol) |
| --- | --- |
| ON=Cc1nn[nH]n1 + [H][H] = ONCc1nn[nH]n1 | -67 |
| CC(CN(C)C)N(C)C + C = 2 CCN(C)C | 11 |
| CC(CN(C)C)N(C)C + ClCl = CC(CN(C)CCl)N(C)C + Cl | -148 |
| CC(CN(C)C)N(C)C + C = CC(C)N(C)C + CN(C)C | 12 |
| CC(CN(C)C)N(C)C + ClCl = CC(CN(C)C)N(C)CCl + Cl | -147 |
| Oc1nnco1 + O[N+](=O)[O-] = O=[N+]([O-])c1nnc(O)o1 + O | -66 |
| Oc1nnco1 + ClCl = Oc1nnc(Cl)o1 + Cl | -101 |